## Computed heats of reaction (gas phase, 298.15 K, ±3 kJ/mol)

| reaction | reaction enthalpy (kJ/mol) |
| --- | --- |
| C=CCCc1cccc(C#N)c1 + chlorine (ClCl) = C=CCCc1cc(Cl)cc(C#N)c1 + hydrogen chloride (Cl) | -119.0 |
| C=CCCc1cccc(C#N)c1 + chlorine (ClCl) = C=CCC(Cl)c1cccc(C#N)c1 + hydrogen chloride (Cl) | -122.2 |
| C=CCCc1cccc(C#N)c1 + chlorine (ClCl) = C=CCCc1ccc(Cl)c(C#N)c1 + hydrogen chloride (Cl) | -114.3 |
| C=CCCc1cccc(C#N)c1 + methane (C) = ethylene (C=C) + CCCc1cccc(C#N)c1 | 20.7 |
| Nc1cc[nH]c1NO + chlorine (ClCl) = Nc1c(Cl)c[nH]c1NO + hydrogen chloride (Cl) | -118.8 |
| Nc1cc[nH]c1NO + nitric acid (O[N+](=O)[O-]) = Nc1cc([N+](=O)[O-])[nH]c1NO + water (O) | -131.5 |
| Nc1cc[nH]c1NO + chlorine (ClCl) = Nc1cc(Cl)[nH]c1NO + hydrogen chloride (Cl) | -113.4 |
| Nc1cc[nH]c1NO + nitric acid (O[N+](=O)[O-]) = Nc1c([N+](=O)[O-])c[nH]c1NO + water (O) | -130.0 |
| C=Cc1cscc1OC(C)=O + nitric acid (O[N+](=O)[O-]) = C=Cc1csc([N+](=O)[O-])c1OC(C)=O + water (O) | -104.0 |
| C=Cc1cscc1OC(C)=O + hydrogen chloride (Cl) = CC(=O)Oc1cscc1C(C)Cl | -60.0 |
| C=Cc1cscc1OC(C)=O + bromine (BrBr) = CC(=O)Oc1cscc1C(Br)CBr | -113.9 |
| C=Cc1cscc1OC(C)=O + chlorine (ClCl) = C=Cc1csc(Cl)c1OC(C)=O + hydrogen chloride (Cl) | -103.4 |